**Conformers, calculated (gas phase, atoms numbered as in the SMILES, hydrogens last, ±0.1 kcal/mol)**

CC(=O)CC(=O)N[C@@H]1CCC[C@@H]1S[C@]1(P(C)C)CC[C@H]1N:

conformer: shape | energy above the lowest (kcal/mol)
1: C1-C2-C4-C5 87°; C2-C4-C5-O6 -124°; C4-C5-N7-C8 176°; C5-N7-C8-C9 -110°; C11-C12-S13-C14 132° | 0.00
2: C1-C2-C4-C5 -140°; C2-C4-C5-O6 163°; C4-C5-N7-C8 -175°; C5-N7-C8-C9 -120°; C11-C12-S13-C14 134°; hydrogen bond N7-H···O3 1.99 Å | 0.07
3: C1-C2-C4-C5 -126°; C2-C4-C5-O6 133°; C4-C5-N7-C8 179°; C5-N7-C8-C9 -76°; C11-C12-S13-C14 68°; hydrogen bond N7-H···O3 2.08 Å | 2.43
4: C1-C2-C4-C5 55°; C2-C4-C5-O6 22°; C4-C5-N7-C8 -168°; C5-N7-C8-C9 -82°; C11-C12-S13-C14 171° | 4.08
5: C1-C2-C4-C5 -138°; C2-C4-C5-O6 146°; C4-C5-N7-C8 -175°; C5-N7-C8-C9 -96°; C11-C12-S13-C14 109°; hydrogen bond N7-H···O3 2.03 Å | 4.68

CC(=O)CC(=O)N[C@@H]1CCC[C@H]1S[C@@]1(P(C)C)CC[C@@H]1N:

1: C1-C2-C4-C5 -163°; C2-C4-C5-O6 167°; C4-C5-N7-C8 -180°; C5-N7-C8-C9 -179°; C11-C12-S13-C14 -149°; hydrogen bond N7-H···O3 1.91 Å; hydrogen bond N21-H···O6 2.04 Å | 0.00
2: C1-C2-C4-C5 -154°; C2-C4-C5-O6 73°; C4-C5-N7-C8 172°; C5-N7-C8-C9 63°; C11-C12-S13-C14 -162°; hydrogen bond N21-H···O3 2.16 Å | 2.24
3: C1-C2-C4-C5 -115°; C2-C4-C5-O6 148°; C4-C5-N7-C8 -169°; C5-N7-C8-C9 -64°; C11-C12-S13-C14 -113°; hydrogen bond N7-H···O3 2.11 Å | 3.50
4: C1-C2-C4-C5 76°; C2-C4-C5-O6 -100°; C4-C5-N7-C8 11°; C5-N7-C8-C9 -142°; C11-C12-S13-C14 -126° | 4.81
5: C1-C2-C4-C5 -150°; C2-C4-C5-O6 162°; C4-C5-N7-C8 -167°; C5-N7-C8-C9 -78°; C11-C12-S13-C14 73°; hydrogen bond N7-H···O3 1.97 Å | 5.22

CC(=O)CC(=O)NCOc1nnsn1:

1: C1-C2-C4-C5 -104°; C2-C4-C5-O6 108°; C4-C5-N7-C8 163°; C5-N7-C8-O9 -80°; N7-C8-O9-C10 -65° | 0.00
2: C1-C2-C4-C5 149°; C2-C4-C5-O6 -150°; C4-C5-N7-C8 -177°; C5-N7-C8-O9 86°; N7-C8-O9-C10 -179°; hydrogen bond N7-H···O3 1.94 Å | 0.61
3: C1-C2-C4-C5 149°; C2-C4-C5-O6 -154°; C4-C5-N7-C8 174°; C5-N7-C8-O9 -88°; N7-C8-O9-C10 178°; hydrogen bond N7-H···O3 1.95 Å | 0.84
4: C1-C2-C4-C5 -80°; C2-C4-C5-O6 79°; C4-C5-N7-C8 -180°; C5-N7-C8-O9 91°; N7-C8-O9-C10 68° | 0.98
5: C1-C2-C4-C5 146°; C2-C4-C5-O6 -147°; C4-C5-N7-C8 -176°; C5-N7-C8-O9 84°; N7-C8-O9-C10 -178°; hydrogen bond N7-H···O3 1.95 Å | 1.46

CC(=O)CC(=O)Nc1ccccc1[C@@](O)(F)[C@@H]1CCC[C@@H]2CC[C@H]21:

1: C1-C2-C4-C5 -84°; C2-C4-C5-O6 88°; C4-C5-N7-C8 170°; C5-N7-C8-C9 30°; C12-C13-C14-O15 19°; C14 on C17 equatorial; C22 on C21 equatorial; C23 on C24 equatorial | 0.00
2: C1-C2-C4-C5 -78°; C2-C4-C5-O6 79°; C4-C5-N7-C8 173°; C5-N7-C8-C9 26°; C12-C13-C14-O15 35°; C14 on C17 equatorial; C22 on C21 equatorial; C23 on C24 equatorial | 1.82
3: C1-C2-C4-C5 -75°; C2-C4-C5-O6 80°; C4-C5-N7-C8 -177°; C5-N7-C8-C9 -33°; C12-C13-C14-O15 -143°; C14 on C17 equatorial; C22 on C21 equatorial; C23 on C24 equatorial; hydrogen bond N7-H···O15 1.92 Å | 2.91
4: C1-C2-C4-C5 87°; C2-C4-C5-O6 -110°; C4-C5-N7-C8 176°; C5-N7-C8-C9 28°; C12-C13-C14-O15 35°; C14 on C17 equatorial; C22 on C21 equatorial; C23 on C24 equatorial | 3.34
5: C1-C2-C4-C5 16°; C2-C4-C5-O6 65°; C4-C5-N7-C8 -177°; C5-N7-C8-C9 -27°; C12-C13-C14-O15 -148°; C14 on C17 equatorial; C22 on C21 equatorial; C23 on C24 equatorial; hydrogen bond N7-H···O15 1.87 Å | 3.57

CC(=O)CC(=O)Nc1ccccc1[C@@](O)(F)[C@@H]1CCC[C@H]2CC[C@@H]21:

1: C1-C2-C4-C5 -82°; C2-C4-C5-O6 80°; C4-C5-N7-C8 176°; C5-N7-C8-C9 -20°; C12-C13-C14-O15 -132°; hydrogen bond N7-H···O15 1.99 Å | 0.00
2: C1-C2-C4-C5 152°; C2-C4-C5-O6 -150°; C4-C5-N7-C8 -175°; C5-N7-C8-C9 99°; C12-C13-C14-O15 -132°; hydrogen bond N7-H···O3 1.92 Å; hydrogen bond O15-H···O6 1.96 Å | 0.24
3: C1-C2-C4-C5 -82°; C2-C4-C5-O6 125°; C4-C5-N7-C8 170°; C5-N7-C8-C9 39°; C12-C13-C14-O15 131°; hydrogen bond N7-H···O15 1.93 Å | 0.68
4: C1-C2-C4-C5 45°; C2-C4-C5-O6 37°; C4-C5-N7-C8 -171°; C5-N7-C8-C9 -34°; C12-C13-C14-O15 -156°; C14 on C17 axial; C22 on C21 equatorial; C23 on C24 equatorial; hydrogen bond N7-H···O15 1.86 Å | 1.99
5: C1-C2-C4-C5 54°; C2-C4-C5-O6 42°; C4-C5-N7-C8 176°; C5-N7-C8-C9 36°; C12-C13-C14-O15 37° | 2.47

CC(=O)CC(=O)Nc1cnnnc1C(=O)Oc1ccccc1C#N:

1: C1-C2-C4-C5 153°; C2-C4-C5-O6 -146°; C4-C5-N7-C8 166°; C5-N7-C8-C9 22°; N12-C13-C14-O15 135°; hydrogen bond N7-H···O3 1.94 Å; hydrogen bond N7-H···O15 2.17 Å | 0.00
2: C1-C2-C4-C5 -107°; C2-C4-C5-O6 136°; C4-C5-N7-C8 176°; C5-N7-C8-C9 24°; N12-C13-C14-O15 147°; hydrogen bond N7-H···O3 2.12 Å; hydrogen bond N7-H···O15 2.04 Å | 0.32
3: C1-C2-C4-C5 -150°; C2-C4-C5-O6 140°; C4-C5-N7-C8 -176°; C5-N7-C8-C9 -11°; N12-C13-C14-O15 30°; hydrogen bond N7-H···O3 1.99 Å | 0.54
4: C1-C2-C4-C5 94°; C2-C4-C5-O6 -103°; C4-C5-N7-C8 -178°; C5-N7-C8-C9 3°; N12-C13-C14-O15 170°; hydrogen bond N7-H···O15 1.89 Å | 1.50
5: C1-C2-C4-C5 -84°; C2-C4-C5-O6 84°; C4-C5-N7-C8 177°; C5-N7-C8-C9 -4°; N12-C13-C14-O15 -167°; hydrogen bond N7-H···O15 1.89 Å | 1.51